Bonds broken and formed (calculated, isolated molecules, 298.15 K, bond dissociation enthalpies in kJ/mol, machine-learned potential, ±2 kJ/mol)

COCC(=O)OCC#N + Cl → CCl + N#CCOC(=O)CO: ΔH -17.5 kJ/mol
  broken: C-O in COCC(=O)OCC#N 359.1, Cl-H in Cl 431.1
  formed: C-Cl in CCl 349.7, O-H in N#CCOC(=O)CO 458.0

COCC(=O)OCC=O + F → O=CCF + COCC(=O)O: ΔH 20.0 kJ/mol
  broken: C-O in COCC(=O)OCC=O 340.0, F-H in F 570.3
  formed: C-F in O=CCF 428.0, O-H in COCC(=O)O 462.3

COCC(=O)OCCN + O → NCCO + COCC(=O)O: ΔH 11.0 kJ/mol
  broken: C-O in COCC(=O)OCCN 381.7, O-H in O 496.4
  formed: C-O in NCCO 404.8, O-H in COCC(=O)O 462.3